Binding of pairs of molecules, calculated (isolated molecules, best geometry found, against the relaxed molecules far apart, ±0.004 eV)

pair	binding energy (eV)
O=C(O)CN[SiH3] with methyl formate, COC=O	0.286

21
O=C(O)CN[SiH3] and COC=O, binding energy 0.286 eV
O 1.4005 0.7948 -0.5871
C 0.6026 1.5691 -1.0461
O 0.9237 2.4732 -1.9926
C -0.8624 1.6766 -0.6728
N -1.3007 0.7426 0.3246
Si -1.0995 1.0037 2.0046
H 1.8618 2.3506 -2.1835
H -1.0321 2.7027 -0.3390
H -1.4298 1.5635 -1.5989
H -1.2743 -0.2089 -0.0162
H -1.9236 0.0087 2.7149
H -1.5501 2.3796 2.2961
H 0.2887 0.8822 2.5133
C 0.9735 -2.1824 0.8111
O 1.2626 -2.6737 -0.5101
C 0.3701 -2.3610 -1.4365
O -0.6507 -1.7456 -1.2609
H 1.0075 -1.0969 0.8074
H -0.0053 -2.5320 1.1310
H 1.7497 -2.5922 1.4456
H 0.6878 -2.7548 -2.4049